# Computed reaction enthalpies from bond strengths (isolated molecules, 298.15 K, bond dissociation enthalpies in kcal/mol, ±0.5 kcal/mol)

CCNS(=O)(=O)CC(C)=O + Br (hydrogen bromide) -> CC(=O)CS(=O)(=O)NCBr + C (methane)
Broken: C-C in CCNS(=O)(=O)CC(C)=O 86.2, Br-H in Br (hydrogen bromide) 87.2
Formed: C-Br in CC(=O)CS(=O)(=O)NCBr 63.8, C-H in C (methane) 104.7
ΔH = 173.4 - 168.5 = 4.9 kcal/mol